## Bond dissociation enthalpies, calculated (isolated molecules, 298.15 K, some bonds left out, from a machine-learned potential, ±2 kJ/mol)

### C=COC(C=CCOC)C(N)=O

| bond | radicals formed | bond dissociation enthalpy (kJ/mol) |
| --- | --- | --- |
| C-O | [CH]=C + COCC=CC([O])C(N)=O | 417 |
| C-O | C=C[O] + COCC=C[CH]C(N)=O | 201 |
| C-C | C=CO[CH]C(N)=O + [CH]=CCOC | 390 |
| C-C | [CH]=CC(OC=C)C(N)=O + [CH2]OC | 411 |
| C-O | [CH2]C=CC(OC=C)C(N)=O + C[O] | 295 |
| C-O | C=COC(C=CC[O])C(N)=O + [CH3] | 352 |
| C-C | C=CO[CH]C=CCOC + N[C]=O | 297 |
| C-N | C=COC([C]=O)C=CCOC + [NH2] | 420 |
| C-H | [CH]=COC(C=CCOC)C(N)=O + [H] | 476 |
| C-H | C=[C]OC(C=CCOC)C(N)=O + [H] | 463 |
| C-H | C=CO[C](C=CCOC)C(N)=O + [H] | 336 |
| C-H | C=COC([C]=CCOC)C(N)=O + [H] | 465 |
| C-H | C=COC(C=[C]COC)C(N)=O + [H] | 462 |
| C-H | C=COC(C=C[CH]OC)C(N)=O + [H] | 337 |
| C-H | [CH2]OCC=CC(OC=C)C(N)=O + [H] | 403 |
| N-H | C=COC(C=CCOC)C([NH])=O + [H] | 482 |

### CC12CNCCC1C2

| bond | radicals formed | bond dissociation enthalpy (kJ/mol) |
| --- | --- | --- |
| C-C | [CH3] + C1CC2C[C]2CN1 | 409 |
| C-H | [CH2]C12CNCCC1C2 + [H] | 413 |
| C-H | CC12[CH]NCCC1C2 + [H] | 376 |
| N-H | CC12C[N]CCC1C2 + [H] | 399 |
| C-H | CC12CN[CH]CC1C2 + [H] | 384 |
| C-H | CC12CNC[CH]C1C2 + [H] | 398 |
| C-H | CC12CNCC[C]1C2 + [H] | 442 |
| C-H | CC12[CH]C1CCNC2 + [H] | 454 |

### Fc1ncon1

| bond | radicals formed | bond dissociation enthalpy (kJ/mol) |
| --- | --- | --- |
| C-F | [F] + [c]1ncon1 | 545 |
| C-H | Fc1n[c]on1 + [H] | 501 |

### OOCc1ccc(Cl)cc1

| bond | radicals formed | bond dissociation enthalpy (kJ/mol) |
| --- | --- | --- |
| O-O | [OH] + [O]Cc1ccc(Cl)cc1 | 187 |
| C-O | [O]O + [CH2]c1ccc(Cl)cc1 | 240 |
| C-Cl | OOCc1cc[c]cc1 + [Cl] | 406 |
| O-H | [O]OCc1ccc(Cl)cc1 + [H] | 362 |
| C-H | OOCc1[c]cc(Cl)cc1 + [H] | 474 |
| C-H | OOCc1c[c]c(Cl)cc1 + [H] | 479 |